Bond strengths, computed (gas phase, 298.15 K, machine-learned potential, ±0.4 kcal/mol)

CC(C)C1C2CC21

bond,radicals formed,bond dissociation enthalpy (kcal/mol)
C-C,[CH3] + C[CH]C1C2CC12,86.3
C-C,C[CH]C + [CH]1C2CC12,89.2
C-H,[CH2]C(C)C1C2CC21 + [H],101.8
C-H,C[C](C)C1C2CC21 + [H],95.2
C-H,CC(C)[C]1C2CC12 + [H],99.2
C-H,CC(C)C1[C]2CC21 + [H],113.0
C-H,CC(C)C1C2[CH]C21 + [H],100.5

CC1C2C(C=O)C12

bond,radicals formed,bond dissociation enthalpy (kcal/mol)
C-C,[CH3] + O=CC1C2[CH]C21,90.3
C-C,CC1C2[CH]C12 + [CH]=O,84.7
C-H,[CH2]C1C2C(C=O)C12 + [H],98.1
C-H,C[C]1C2C(C=O)C12 + [H],99.9
C-H,CC1[C]2C(C=O)C21 + [H],114.2
C-H,CC1C2[C](C=O)C12 + [H],92.9
C-H,CC1C2C([C]=O)C12 + [H],89.1